**Proton affinities of CC#CCOC=CCc1ccccc1 (calculated, gas phase, 298.15 K, ±0.6 kcal/mol)**

{"ion_formed": "CC#CC[OH+]C=CCc1ccccc1", "atom": "O", "proton_affinity_kcal_per_mol": 201.7}